Proton affinities of COC(=O)c1ccc2ccc(OC)cc2n1, computed (isolated molecules, 298.15 K, from a machine-learned potential, ±3 kJ/mol)

| ion formed | atom | proton affinity (kJ/mol) |
| --- | --- | --- |
| COC(=O)c1ccc2ccc(OC)cc2[nH+]1 | N | 980.8 |
| COC(=[OH+])c1ccc2ccc(OC)cc2n1 | O | 908.3 |
| COC(=O)c1ccc2ccc([OH+]C)cc2n1 | O | 773.4 |